Geometry (computed, isolated molecules, Å, at the energy minimum)

19
C4H9BN2O3
C 0.86 -0.54 -1.68
O 0.27 2.34 0.79
H -2.20 0.14 -2.76
C 0.18 0.73 -1.16
H 0.17 1.55 -1.86
N 0.29 -1.11 3.17
N -1.30 -0.31 -2.89
H -1.47 -1.21 -3.32
H 0.38 -1.94 2.62
C -0.62 -0.47 -1.63
H 0.31 2.34 1.76
H 1.31 -0.46 -2.66
B 0.24 1.07 0.34
O 0.33 1.15 3.16
H -1.11 -1.05 -0.85
H 0.42 -1.14 4.16
H 1.37 -1.16 -0.97
C 0.30 0.10 2.56
O 0.26 -0.04 1.22
SMILES: NC(=O)OB(O)[C@H]1C[C@@H]1N